Tautomers (computed, isolated molecules, 298.15 K, from a machine-learned potential, ±2 kJ/mol):

{"tautomer_a": "C=C(O)OC1CCC(C)C1", "tautomer_b": "CC(=O)OC1CCC(C)C1", "delta_h_a_to_b_kj_per_mol": -107, "delta_g_a_to_b_kj_per_mol": -111, "b_at_equilibrium": ">99"}
{"tautomer_a": "C=C(O)OC1CCC(C2CCC2)C1", "tautomer_b": "CC(=O)OC1CCC(C2CCC2)C1", "delta_h_a_to_b_kj_per_mol": -109, "delta_g_a_to_b_kj_per_mol": -113, "b_at_equilibrium": ">99"}
{"tautomer_a": "C=C(O)OC1CCC(=CO)C1", "tautomer_b": "CC(=O)OC1CCC(C=O)C1", "delta_h_a_to_b_kj_per_mol": -142, "delta_g_a_to_b_kj_per_mol": -143, "b_at_equilibrium": ">99"}
{"tautomer_a": "CC(=O)OC1CCC(=CO)C1", "tautomer_b": "CC(=O)OC1CCC(C=O)C1", "delta_h_a_to_b_kj_per_mol": -33, "delta_g_a_to_b_kj_per_mol": -31, "b_at_equilibrium": ">99"}
{"tautomer_a": "C=C(O)OC1CCC(C=O)C1", "tautomer_b": "CC(=O)OC1CCC(C=O)C1", "delta_h_a_to_b_kj_per_mol": -110, "delta_g_a_to_b_kj_per_mol": -114, "b_at_equilibrium": ">99"}
{"tautomer_a": "C=C(O)OC1CCC(N(C)C)C1", "tautomer_b": "CC(=O)OC1CCC(N(C)C)C1", "delta_h_a_to_b_kj_per_mol": -107, "delta_g_a_to_b_kj_per_mol": -112, "b_at_equilibrium": ">99"}
{"tautomer_a": "C=C(O)OC1CCC(OC(C)=O)C1", "tautomer_b": "CC(=O)OC1CCC(OC(C)=O)C1", "delta_h_a_to_b_kj_per_mol": -108, "delta_g_a_to_b_kj_per_mol": -112, "b_at_equilibrium": ">99"}
{"tautomer_a": "C=C(O)OC1CCC(OC(=C)O)C1", "tautomer_b": "CC(=O)OC1CCC(OC(C)=O)C1", "delta_h_a_to_b_kj_per_mol": -219, "delta_g_a_to_b_kj_per_mol": -226, "b_at_equilibrium": ">99"}
{"tautomer_a": "C=C(O)OC1CCC([N+](=O)[O-])C1", "tautomer_b": "CC(=O)OC1CCC([N+](=O)[O-])C1", "delta_h_a_to_b_kj_per_mol": -109, "delta_g_a_to_b_kj_per_mol": -112, "b_at_equilibrium": ">99"}
{"tautomer_a": "C=C(O)OC1CCC(=[N+]([O-])O)C1", "tautomer_b": "CC(=O)OC1CCC([N+](=O)[O-])C1", "delta_h_a_to_b_kj_per_mol": -155, "delta_g_a_to_b_kj_per_mol": -156, "b_at_equilibrium": ">99"}
{"tautomer_a": "CC(=O)OC1CCC(=[N+]([O-])O)C1", "tautomer_b": "CC(=O)OC1CCC([N+](=O)[O-])C1", "delta_h_a_to_b_kj_per_mol": -42, "delta_g_a_to_b_kj_per_mol": -42, "b_at_equilibrium": ">99"}
{"tautomer_a": "CC(C)(C)C1CCC(=[N+]([O-])O)C1", "tautomer_b": "CC(C)(C)C1CCC([N+](=O)[O-])C1", "delta_h_a_to_b_kj_per_mol": -40, "delta_g_a_to_b_kj_per_mol": -39, "b_at_equilibrium": ">99"}
{"tautomer_a": "CC(C)C1CCC(=C(O)O)C1", "tautomer_b": "CC(C)C1CCC(C(=O)O)C1", "delta_h_a_to_b_kj_per_mol": -101, "delta_g_a_to_b_kj_per_mol": -98, "b_at_equilibrium": ">99"}